Tautomers (calculated, gas phase, 298.15 K, ±0.02 eV)

tautomer A,tautomer B,ΔH (A to B) (eV),ΔG (A to B) (eV),B at equilibrium (%)
OC1=CC(Br)CCN1Cc1ccccc1,O=C1CC(Br)CCN1Cc1ccccc1,-0.908,-0.898,>99
OC1=CC(Br)CCN1Cl,O=C1CC(Br)CCN1Cl,-0.752,-0.750,>99
O=C(O)C1C=C(O)NCC1,O=C1CC(C(=O)O)CCN1,-0.860,-0.872,>99
OC1=NCCC(=C(O)O)C1,O=C1CC(C(=O)O)CCN1,-1.484,-1.467,>99
O=C(O)C1CCN=C(O)C1,O=C1CC(C(=O)O)CCN1,-0.383,-0.397,>99
OC1=CC(=C(O)O)CCN1,O=C1CC(C(=O)O)CCN1,-1.810,-1.800,>99
OC1=CC(C(F)(F)F)CCN1C1CC1,O=C1CC(C(F)(F)F)CCN1C1CC1,-0.816,-0.832,>99
OCN1CCC(C(F)(F)F)C=C1O,O=C1CC(C(F)(F)F)CCN1CO,-0.964,-0.969,>99
OC1=CC(C(F)(F)F)CCN1Cc1ccccc1,O=C1CC(C(F)(F)F)CCN1Cc1ccccc1,-1.000,-1.012,>99
OC1=CC(C(F)(F)F)CCN1S,O=C1CC(C(F)(F)F)CCN1S,-0.745,-0.780,>99
O=[N+]([O-])N1CCC(C(F)(F)F)C=C1O,O=C1CC(C(F)(F)F)CCN1[N+](=O)[O-],-0.540,-0.558,>99